**Calculated deprotonation enthalpies (isolated molecules, 298.15 K, machine-learned potential, ±0.02 eV)**

C=Cc1ncccc1C(C)=O

ion formed: atom, deprotonation enthalpy (eV)
C=Cc1ncccc1C([CH2-])=O: C, 15.413

C=Cc1ncccc1O

C=Cc1ncccc1[O-]: O, 14.697